# Reaction thermochemistry (computed, gas phase, 298.15 K, machine-learned potential, ±0.8 kcal/mol)

| reaction | type | heat of reaction (kcal/mol) | ΔG (kcal/mol) |
| --- | --- | --- | --- |
| C=CC(C#N)NC(=O)c1ccccc1 + C ⇌ C=C + CC(C#N)NC(=O)c1ccccc1 | exchange of groups with methane | 3.5 | 2.4 |
| C=CC(C#N)NC(=O)c1ccccc1 + Br ⇌ CC(Br)C(C#N)NC(=O)c1ccccc1 | addition of hydrogen bromide to the C=C bond | -19.9 | -8.8 |
| C=CC(C#N)NC(=O)c1ccccc1 + Cl ⇌ N#CC(CCCl)NC(=O)c1ccccc1 | addition of hydrogen chloride to the C=C bond | -15.2 | -4.4 |
| C=CC(C#N)NC(=O)c1ccccc1 + ClCl ⇌ C=CC(Cl)(C#N)NC(=O)c1ccccc1 + Cl | chlorination of a saturated carbon | -22.8 | -21.7 |
| C=CC(CC)NC(=O)c1ccccc1 + Br ⇌ CCC(NC(=O)c1ccccc1)C(C)Br | addition of hydrogen bromide to the C=C bond | -21.5 | -9.9 |
| C=CC(CC)NC(=O)c1ccccc1 + C ⇌ C=CC(CC)NC=O + Cc1ccccc1 | exchange of groups with methane | 8.9 | 5.7 |
| C=CC(CC)NC(=O)c1ccccc1 + Cl ⇌ CCC(CCCl)NC(=O)c1ccccc1 | addition of hydrogen chloride to the C=C bond | -16.2 | -5.0 |
| C=CC(CC)NC(=O)c1ccccc1 + O[N+](=O)[O-] ⇌ C=CC(CC)NC(=O)c1ccc([N+](=O)[O-])cc1 + O | nitration of the aromatic ring with nitric acid | -29.4 | -27.8 |
| C=CC(CN)NC(=O)c1ccccc1 + O ⇌ C=CC(N)CN + O=C(O)c1ccccc1 | hydrolysis of the C(=O)-N bond | 6.1 | 4.2 |
| C=CC(CN)NC(=O)c1ccccc1 + ClCl ⇌ C=CC(CN)NC(=O)c1ccccc1Cl + Cl | chlorination of the aromatic ring | -24.9 | -24.4 |
| C=CC(CN)NC(=O)c1ccccc1 + ClCl ⇌ C=CC(Cl)(CN)NC(=O)c1ccccc1 + Cl | chlorination of a saturated carbon | -29.3 | -27.9 |
| C=CC(CN)NC(=O)c1ccccc1 + C ⇌ C=CC + NCCNC(=O)c1ccccc1 | exchange of groups with methane | 4.9 | 2.3 |
| C=CC(F)NC(=O)c1ccccc1 + O ⇌ O=C(NC(F)CCO)c1ccccc1 | addition of water to the C=C bond | -12.7 | -0.3 |
| C=CC(F)NC(=O)c1ccccc1 + O ⇌ CC(O)C(F)NC(=O)c1ccccc1 | addition of water to the C=C bond | -15.9 | -4.4 |
| C=CC(F)NC(=O)c1ccccc1 + BrBr ⇌ O=C(NC(F)C(Br)CBr)c1ccccc1 | addition of bromine to the C=C bond | -29.4 | -17.3 |
| C=CC(F)NC(=O)c1ccccc1 + C=CC=C ⇌ O=C(NC(F)C1CC=CCC1)c1ccccc1 | Diels-Alder reaction with 1,3-butadiene | -41.1 | -25.9 |
| C=CC(N)NC(=O)c1ccccc1 + ClCl ⇌ C=CC(N)NC(=O)c1ccc(Cl)cc1 + Cl | chlorination of the aromatic ring | -28.8 | -28.2 |
| C=CC(N)NC(=O)c1ccccc1 + O ⇌ C=CC(N)N + O=C(O)c1ccccc1 | hydrolysis of the C(=O)-N bond | 5.3 | 3.6 |
| C=CC(N)NC(=O)c1ccccc1 + Br ⇌ CC(Br)C(N)NC(=O)c1ccccc1 | addition of hydrogen bromide to the C=C bond | -21.0 | -9.8 |
| C=CC(N)NC(=O)c1ccccc1 + O[N+](=O)[O-] ⇌ C=CC(N)NC(=O)c1cccc([N+](=O)[O-])c1 + O | nitration of the aromatic ring with nitric acid | -28.0 | -26.6 |
| C=CC(NC(=O)c1ccccc1)C(=O)O + C ⇌ C=CC + O=C(O)CNC(=O)c1ccccc1 | exchange of groups with methane | 3.1 | 0.6 |
| C=CC(NC(=O)c1ccccc1)C(=O)O + ClCl ⇌ C=CC(Cl)(NC(=O)c1ccccc1)C(=O)O + Cl | chlorination of a saturated carbon | -24.1 | -22.3 |
| C=CC(NC(=O)c1ccccc1)C(=O)O + O[N+](=O)[O-] ⇌ C=CC(NC(=O)c1ccc([N+](=O)[O-])cc1)C(=O)O + O | nitration of the aromatic ring with nitric acid | -28.4 | -26.8 |
| C=CC(NC(=O)c1ccccc1)C(=O)O + C ⇌ C=CC(NC=O)C(=O)O + Cc1ccccc1 | exchange of groups with methane | 8.9 | 5.7 |
| C=CC(NC(=O)c1ccccc1)C(C)C + BrBr ⇌ CC(C)C(NC(=O)c1ccccc1)C(Br)CBr | addition of bromine to the C=C bond | -30.9 | -18.6 |
| C=CC(NC(=O)c1ccccc1)C(C)C + O ⇌ CC(C)C(NC(=O)c1ccccc1)C(C)O | addition of water to the C=C bond | -13.2 | -1.1 |
| C=CC(NC(=O)c1ccccc1)C(C)C + ClCl ⇌ C=CC(NC(=O)c1ccccc1)C(C)(C)Cl + Cl | chlorination of a saturated carbon | -33.9 | -32.9 |
| C=CC(NC(=O)c1ccccc1)C(C)C + C=CC=C ⇌ CC(C)C(NC(=O)c1ccccc1)C1CC=CCC1 | Diels-Alder reaction with 1,3-butadiene | -39.7 | -24.3 |
| C=CC(NC(=O)c1ccccc1)C1CC1 + Cl ⇌ CC(Cl)C(NC(=O)c1ccccc1)C1CC1 | addition of hydrogen chloride to the C=C bond | -19.7 | -8.8 |
| C=CC(NC(=O)c1ccccc1)C1CC1 + O[N+](=O)[O-] ⇌ C=CC(NC(=O)c1ccc([N+](=O)[O-])cc1)C1CC1 + O | nitration of the aromatic ring with nitric acid | -29.7 | -28.2 |
| C=CC(NC(=O)c1ccccc1)C1CC1 + Br ⇌ CC(Br)C(NC(=O)c1ccccc1)C1CC1 | addition of hydrogen bromide to the C=C bond | -20.6 | -9.2 |
| C=CC(NC(=O)c1ccccc1)C1CC1 + ClCl ⇌ C=CC(NC(=O)c1cccc(Cl)c1)C1CC1 + Cl | chlorination of the aromatic ring | -29.1 | -28.3 |
| C=CC(NC(=O)c1ccccc1)OC + C=CC=C ⇌ COC(NC(=O)c1ccccc1)C1CC=CCC1 | Diels-Alder reaction with 1,3-butadiene | -41.5 | -26.4 |
| C=CC(NC(=O)c1ccccc1)OC + C ⇌ C=CC + COCNC(=O)c1ccccc1 | exchange of groups with methane | 5.6 | 3.2 |
| C=CC(NC(=O)c1ccccc1)OC + Cl ⇌ COC(NC(=O)c1ccccc1)C(C)Cl | addition of hydrogen chloride to the C=C bond | -18.7 | -7.7 |
| C=CC(NC(=O)c1ccccc1)OC + O ⇌ COC(CCO)NC(=O)c1ccccc1 | addition of water to the C=C bond | -12.9 | -0.8 |
| C=CC(NC(=O)c1ccccc1)S(C)(=O)=O + Cl ⇌ CC(Cl)C(NC(=O)c1ccccc1)S(C)(=O)=O | addition of hydrogen chloride to the C=C bond | -16.6 | -5.6 |
| C=CC(NC(=O)c1ccccc1)S(C)(=O)=O + O ⇌ CS(=O)(=O)C(CCO)NC(=O)c1ccccc1 | addition of water to the C=C bond | -10.5 | 1.4 |
| C=CC(NC(=O)c1ccccc1)S(C)(=O)=O + O ⇌ C=CC(N)S(C)(=O)=O + O=C(O)c1ccccc1 | hydrolysis of the C(=O)-N bond | 3.9 | 2.2 |
| C=CC(NC(=O)c1ccccc1)S(C)(=O)=O + Cl ⇌ CS(=O)(=O)C(CCCl)NC(=O)c1ccccc1 | addition of hydrogen chloride to the C=C bond | -16.2 | -4.9 |
| C=CC(NC(=O)c1ccccc1)c1ccccc1 + C ⇌ C=C + CC(NC(=O)c1ccccc1)c1ccccc1 | exchange of groups with methane | 4.4 | 3.1 |
| C=CC(NC(=O)c1ccccc1)c1ccccc1 + Cl ⇌ O=C(NC(CCCl)c1ccccc1)c1ccccc1 | addition of hydrogen chloride to the C=C bond | -15.8 | -4.9 |
| C=CC(NC(=O)c1ccccc1)c1ccccc1 + O ⇌ O=C(NC(CCO)c1ccccc1)c1ccccc1 | addition of water to the C=C bond | -10.1 | 1.1 |
| C=CC(NC(=O)c1ccccc1)c1ccccc1 + O[N+](=O)[O-] ⇌ C=CC(NC(=O)c1cccc([N+](=O)[O-])c1)c1ccccc1 + O | nitration of the aromatic ring with nitric acid | -30.1 | -28.4 |
| C=CC(NC(C)=O)NC(=O)c1ccccc1 + [H][H] ⇌ CCC(NC(C)=O)NC(=O)c1ccccc1 | hydrogenation of the C=C bond | -32.4 | -23.7 |
| C=CC(NC(C)=O)NC(=O)c1ccccc1 + ClCl ⇌ C=CC(NC(=O)CCl)NC(=O)c1ccccc1 + Cl | chlorination of a saturated carbon | -26.4 | -24.8 |
| C=CC(NC(C)=O)NC(=O)c1ccccc1 + O[N+](=O)[O-] ⇌ C=CC(NC(C)=O)NC(=O)c1ccc([N+](=O)[O-])cc1 + O | nitration of the aromatic ring with nitric acid | -29.6 | -28.2 |
| C=CC(NC(C)=O)NC(=O)c1ccccc1 + Br ⇌ CC(=O)NC(NC(=O)c1ccccc1)C(C)Br | addition of hydrogen bromide to the C=C bond | -21.1 | -9.9 |